Computed reaction energies (isolated molecules, 298.15 K, ±3 kJ/mol)

reaction	type	heat of reaction (kJ/mol)	Gibbs energy of reaction (kJ/mol)
BrN1CCCC1 + ClCl -> ClC1CCN(Br)C1 + Cl	chlorination of a saturated carbon	-123	-120
BrN1CCCC1 + ClCl -> ClC1CCCN1Br + Cl	chlorination of a saturated carbon	-139	-136
C#CC1CCN(C#C)C1 + ClCl -> C#CC1CCN(C#C)C1Cl + Cl	chlorination of a saturated carbon	-140	-137
C#CC1CCN(C#C)C1 + [H][H] -> C#CC1CCN(C=C)C1	hydrogenation of the C#C bond to C=C	-199	-160
C#CC1CCN(C)C1 + [H][H] -> C=CC1CCN(C)C1	hydrogenation of the C#C bond to C=C	-169	-132
C#CC1CCN(C)C1 + ClCl -> C#CC1(Cl)CCN(C)C1 + Cl	chlorination of a saturated carbon	-114	-111
C#CC1CCN(C=C)C1 + BrBr -> C#CC1CCN(C(Br)CBr)C1	addition of bromine to the C=C bond	-129	-80
C#CC1CCN(C=C)C1 + C=CC=C -> C#CC1CCN(C2CC=CCC2)C1	Diels-Alder reaction with 1,3-butadiene	-145	-83
C#CC1CCN(C=O)C1 + ClCl -> C#CC1CCN(C=O)C1Cl + Cl	chlorination of a saturated carbon	-135	-132
C#CC1CCN(C=O)C1 + ClCl -> C#CC1CC(Cl)N(C=O)C1 + Cl	chlorination of a saturated carbon	-136	-134
C#CC1CCN(CC)C1 + C -> C#C + CCN1CCC(C)C1	exchange of groups with methane	29	29
C#CC1CCN(CC)C1 + ClCl -> C#CC1CCN(C(C)Cl)C1 + Cl	chlorination of a saturated carbon	-153	-150